Electron affinities of radicals (calculated, gas phase, 298.15 K, machine-learned potential, ±0.5 kcal/mol):

radical: anion, electron affinity (kcal/mol)
- N[C]1CCOC1=O: N[C-]1CCOC1=O, 25.9
- [NH]Cc1ccnc(N)c1: [NH-]Cc1ccnc(N)c1, 26.8
- [NH]C1CCOC1=O: [NH-]C1CCOC1=O, 34.8
- C#CC(C[NH])CC#N: C#CC(C[NH-])CC#N, 36.0
- C#CC([CH]C#N)CN: C#CC([CH-]C#N)CN, 43.5
- [NH]c1cc(CN)ccn1: [NH-]c1cc(CN)ccn1, 48.4
- C#CCC(O)[CH]C=O: C#CCC(O)[CH-]C=O, 55.3
- C#CCC([O])CC=O: C#CCC([O-])CC=O, 60.0
- C=CC1=C(C)C=N[N]1: C=Cc1[n-]ncc1C, 63.8
- [C]#CCC(O)CC=O: [C-]#CCC(O)CC=O, 77.9
- [C]#CC(CN)CC#N: [C-]#CC(CN)CC#N, 81.2